Isomers, calculated (isolated molecules, 298.15 K, ±0.2 kcal/mol):

C7H9BrO2S:

isomer	enthalpy above the lowest of these (kcal/mol)
CS(=O)(=O)/C=C/C=C/C=C\Br	0.0
CS(=O)(=O)/C=C/C=C/C=C/Br	0.3
CS(=O)(=O)/C=C/C=C\C=C/Br	1.5
CS(=O)(=O)/C=C/C=C\C=C\Br	1.9

C6H10N2O2:

isomer	enthalpy above the lowest of these (kcal/mol)
C=C[C@H](O)N/C=C\C(N)=O	0.0
C=C[C@H](O)N/C=C/C(N)=O	4.0